## Computed proton affinities (isolated molecules, 298.15 K, ±0.02 eV)

### C=C(C)C(C#N)CC#N

ion formed	atom	proton affinity (eV)
C=C(C)C(C#N)CC#[NH+]	N	8.063
C=C(C)C(C#[NH+])CC#N	N	8.051

### C=C(C)C(C)C#N

ion formed	atom	proton affinity (eV)
C=C(C)C(C)C#[NH+]	N	8.344

### C=CC(C#N)CBr

ion formed	atom	proton affinity (eV)
C=CC(C#[NH+])CBr	N	8.204

### C=CC(C#N)CCN

ion formed	atom	proton affinity (eV)
C=CC(C#N)CC[NH3+]	N	9.536
C=CC(C#[NH+])CCN	N	8.514

### C=CC(C#N)Cc1ccc(Cl)cc1

ion formed	atom	proton affinity (eV)
C=CC(C#[NH+])Cc1ccc(Cl)cc1	N	8.364

### C=CC(C)C#N

ion formed	atom	proton affinity (eV)
C=CC(C)C#[NH+]	N	8.290

### C=CCC(C#N)C(C)C

ion formed	atom	proton affinity (eV)
C=CCC(C#[NH+])C(C)C	N	8.491

### C=CCC(C#N)CCC(=O)O

ion formed	atom	proton affinity (eV)
C=CCC(C#N)CCC(O)=[OH+]	O	8.571
C=CCC(C#[NH+])CCC(=O)O	N	8.384
C=CCC(C#N)CCC(=O)[OH2+]	O	7.870

### C=CCC(C#N)c1ccc(OC)cc1

ion formed	atom	proton affinity (eV)
C=CCC(C#[NH+])c1ccc(OC)cc1	N	8.584
C=CCC(C#N)c1ccc([OH+]C)cc1	O	8.021

### C=CCCC(C#N)C#N

ion formed	atom	proton affinity (eV)
C=CCCC(C#N)C#[NH+]	N	7.865

### C=CCCC(C#N)C(C)(C)C

ion formed	atom	proton affinity (eV)
C=CCCC(C#[NH+])C(C)(C)C	N	8.557

### C=CCCC(C#N)C1CC1

ion formed	atom	proton affinity (eV)
C=CCCC(C#[NH+])C1CC1	N	8.505